# Calculated geometry (gas phase, Å, at the energy minimum)

## COC(=O)/C=C/[C@@H](C=O)CC(=O)O, C8H10O5

Rotational constants (GHz): 2.009, 0.278, 0.268

23
COC(=O)/C=C/[C@@H](C=O)CC(=O)O
H -3.2940 3.2527 1.9914
H -2.6737 4.3289 0.7299
C 0.8023 -0.8742 -0.6129
H 2.1958 -1.5230 0.9112
H -4.2746 3.5623 0.5301
H 2.7870 -4.7159 -0.1559
O -0.8700 2.5597 1.4831
H -1.6561 0.3822 -0.8805
C 1.8126 -3.1459 -0.3978
C 0.2113 0.2942 0.1168
O 3.0736 -0.5524 -1.3448
C 1.3563 -1.9177 0.3415
C 1.9012 -0.3415 -1.5211
C -0.9953 0.8032 -0.1355
H 0.5931 -2.2261 1.0574
H 0.0446 -1.3169 -1.2626
O -2.7212 2.3149 0.2305
C -3.2717 3.4419 0.9217
H 1.5524 0.2920 -2.3538
H 0.8197 0.7686 0.8803
O 1.5421 -3.4098 -1.5400
C -1.4830 1.9766 0.6242
O 2.5475 -3.9538 0.3864

## COC(=O)/C=C\[C@@H](C=O)CC(=O)O, C8H10O5

Rotational constants (GHz): 1.185, 0.431, 0.349

23
COC(=O)/C=C\[C@@H](C=O)CC(=O)O
H -0.0660 2.5054 0.7603
C -1.4763 1.2463 -0.3221
H -0.0422 -1.0859 -0.3833
H 2.3025 -2.8017 3.0874
H 0.5148 0.2255 -2.4427
C 1.9908 -1.5302 0.1897
O 0.5481 -1.7403 2.1123
C -0.1513 1.5579 0.2489
H -4.3350 2.6557 0.0685
O -2.3940 2.1219 0.1128
H -4.0577 0.8988 -0.0994
C 1.6143 -1.9302 1.5879
H 2.1181 -2.4398 -0.3981
H 2.9725 -1.0558 0.2096
C -3.7167 1.8901 -0.3847
O -1.7308 0.3388 -1.0803
H 1.8136 1.0542 0.6726
O 2.1332 -0.9736 -2.5144
O 2.6300 -2.5595 2.2121
C 1.2224 -0.4425 -1.9289
C 0.8920 0.7221 0.2057
H -3.7306 1.9739 -1.4682
C 0.9482 -0.6311 -0.4455

## COC(=O)[C@@H]1CO[C@@H](CCC[C@@H]2CCOCN2)N1, C12H22N2O4

Rotational constants (GHz): 0.684, 0.170, 0.149

40
COC(=O)[C@@H]1CO[C@@H](CCC[C@@H]2CCOCN2)N1
H 0.1606 0.7820 0.5283
C 2.6335 -0.5308 1.0777
H -5.3529 0.4507 -3.5140
H 2.9277 0.5595 -0.7400
C 1.0650 1.2197 0.1011
C -2.2513 1.1509 -3.0829
H -1.7857 0.7447 -1.0390
C 1.5723 -1.0984 2.0066
C 1.0979 -2.4606 4.0411
H 1.5618 2.4164 -1.6187
C 2.1891 -1.7958 3.2177
C 2.0884 0.1317 -0.1839
H 1.6284 -0.6141 -0.8306
H -1.5354 3.5066 -2.2983
H -4.0072 -0.1197 -4.5413
H 2.7384 -1.0806 3.8347
H 2.8945 -2.5572 2.8746
H -0.8590 -3.3535 1.6137
C 0.6760 1.9838 -1.1480
C -4.3769 0.6900 -3.9186
H 0.9449 -0.2787 2.3748
C -1.4598 2.8611 -1.4170
C -0.2657 -2.6277 2.1623
H -4.4153 1.6036 -4.5054
H -0.9203 -1.8466 2.5672
N 0.6755 -1.9984 1.2789
H 0.4441 -1.6945 4.4796
H -2.2635 3.0960 -0.7225
H 1.2224 -2.7119 0.8087
H 3.2271 0.1888 1.6483
C -1.4310 1.3850 -1.8448
O -0.2174 3.0499 -0.7674
O -3.5219 0.8656 -2.7809
N -0.0205 1.1519 -2.1113
H 1.5106 -3.0602 4.8491
H 1.4536 1.9401 0.8255
H 0.1633 1.4725 -3.0558
H 3.3161 -1.3391 0.7962
O 0.3226 -3.3377 3.2416
O -1.8303 1.2550 -4.2070

## COC(=O)[C@@H]1CO[C@@H](CCC[C@H]2CCOCN2)N1, C12H22N2O4

Rotational constants (GHz): 0.901, 0.144, 0.132

40
COC(=O)[C@@H]1CO[C@@H](CCC[C@H]2CCOCN2)N1
H -5.9478 -0.5234 -0.5665
H -1.8123 1.5875 -1.3715
H 4.2740 -2.6513 -0.0323
H -3.9130 -3.5246 1.1726
C -1.2571 -0.2945 -0.4859
C -3.8024 -0.1908 -0.6175
H -2.6082 -0.1040 1.1589
C -3.8850 -2.4466 1.0433
H 0.3832 2.5831 -1.5553
O 5.7443 0.6420 0.6886
C 3.6438 1.6784 0.1579
C 0.3216 1.5121 -1.3442
N -2.6204 -2.0538 0.4889
N 2.7701 1.5506 -1.0109
C -5.0679 -0.7150 0.0434
H 5.7488 -1.7159 -0.4055
C -1.0330 1.1945 -0.7166
C -2.5779 -0.6191 0.1913
H 2.8209 2.6097 1.9969
O -5.0050 -2.1172 0.2356
H -1.1150 1.7261 0.2335
H 1.5369 0.0707 -0.2757
H -3.9938 -1.9559 2.0175
H -2.4570 -2.5761 -0.3650
H -3.8604 0.8965 -0.6959
H 0.4335 0.9817 -2.2921
H -1.2119 -0.8244 -1.4445
H 2.7488 0.8325 1.9805
H 5.1999 -1.8562 1.2722
H -5.2085 -0.2215 1.0146
H -0.4638 -0.7047 0.1406
C 4.8760 -1.7916 0.2368
H 2.6563 2.4714 -1.4179
O 4.0244 -0.6546 0.0529
C 2.6627 1.7361 1.3712
H 4.2507 2.5763 0.0883
H -3.7263 -0.5994 -1.6294
C 1.4899 1.1468 -0.4640
C 4.6050 0.5227 0.3141
O 1.3760 1.8220 0.7912

## COC(=O)[C@@H]1CO[C@H](CCC[C@H]2CCOCN2)N1, C12H22N2O4

Rotational constants (GHz): 1.306, 0.139, 0.136

40
COC(=O)[C@@H]1CO[C@H](CCC[C@H]2CCOCN2)N1
C 0.6873 -0.6621 -0.1193
O 2.0692 -0.8177 -0.4448
C -2.1747 3.0795 -0.4119
H 0.2890 -2.7743 -2.2162
C 1.3334 -3.9966 -0.8392
H -0.7144 4.5143 -1.0879
C -1.6763 4.5084 -0.5575
H 3.1708 -5.8673 -0.7610
H -2.3770 5.1254 -1.1152
H -0.2677 2.2177 0.0145
H -2.7648 1.0011 1.2566
C -1.2422 2.2968 0.5110
H -1.8509 3.0286 2.3124
H 0.3700 4.3581 0.9979
H 1.1013 -0.7342 1.9490
N 0.0913 -1.9781 -0.2556
H 0.2408 -0.0040 -0.8764
H 2.7544 -6.4088 -2.4114
C 2.3752 -5.9778 -1.4927
C 0.8645 -2.6388 -1.3010
O 1.8555 -4.6920 -1.8566
H 3.0245 -2.1891 -1.6168
H -2.2340 2.6029 -1.3933
H -3.1796 3.0904 0.0183
O -1.5168 5.1228 0.7101
C 2.0659 -1.6806 -1.5589
C -0.6022 4.3824 1.5039
H 0.2536 -2.4970 0.6034
H 1.8970 -1.1204 -2.4829
C -1.7720 0.9034 0.8059
C -0.8904 0.0684 1.7321
H 1.5867 -6.5958 -1.0724
O 1.2731 -4.4028 0.2932
H 1.0588 0.8858 1.2817
H -0.5121 4.9233 2.4414
H -0.8785 0.5224 2.7226
C 0.5550 -0.0809 1.2650
H -1.3425 -0.9192 1.8356
H -1.9208 0.3798 -0.1416
N -1.0004 3.0259 1.7584

## CC[C@@H]1N[C@H]1C(F)(F)F, C5H8F3N

Rotational constants (GHz): 3.704, 0.844, 0.814

17
CC[C@@H]1N[C@H]1C(F)(F)F
C 0.2649 1.8117 1.7875
F 1.3724 -2.0080 -1.5254
H -0.9132 0.0063 1.9379
H -1.4667 1.1286 0.7014
F -0.4588 -3.0118 -0.9778
C 0.1897 -0.0497 0.1230
C 0.0364 -1.9402 -1.6055
H -1.5746 -0.5957 -1.1147
H 0.6020 2.5051 1.0183
H 1.0970 -0.5401 0.4563
N 0.2410 0.5726 -1.2094
H -0.3048 2.3731 2.5257
C -0.5002 -0.6749 -1.0209
C -0.5772 0.7049 1.1693
F -0.2847 -2.0585 -2.8991
H 1.1324 0.3746 -1.6510
H 1.1444 1.4020 2.2844